Geometry (calculated, isolated molecules, Å, at the energy minimum):

37
C16H15FN4O
C -1.01 2.73 1.24
C -1.42 0.30 -0.12
C -2.73 -0.52 1.78
H 0.53 2.02 -2.36
F 2.04 1.60 1.84
H -1.28 -1.11 -1.76
C -1.74 1.74 1.84
H -0.58 0.72 -2.78
C -2.44 -1.90 -0.17
C -0.61 1.32 -0.70
C 1.23 0.10 -1.85
C -0.44 2.51 -0.03
N 1.75 -0.25 0.50
C -1.97 0.51 1.17
N 1.44 -0.95 -2.54
H 0.77 -1.96 -3.95
N 3.56 -0.08 -1.14
H -0.83 3.66 1.75
C 1.30 -1.55 0.71
H -3.13 -0.35 2.77
N 1.19 -0.40 2.66
H 0.17 3.28 -0.48
H -2.16 1.88 2.82
C -2.96 -1.70 1.12
C 1.65 0.35 1.71
H 3.53 -1.03 -1.49
H 4.20 -0.04 -0.36
C -1.68 -0.93 -0.78
H -3.55 -2.48 1.59
H 0.55 -2.45 2.57
H 1.24 -2.26 -0.09
O 0.46 -1.16 -3.52
H 2.27 1.42 -0.54
C 0.96 -1.61 2.03
C 2.25 0.35 -0.75
H -2.63 -2.83 -0.69
C 0.10 1.07 -2.01

Structure: N[C@@H](/C(Cc1cccc2ccccc12)=N/O)n1ccnc1F

37
C16H15FN4O
H 1.03 2.07 2.36
H -0.93 -0.91 -3.94
C -0.59 -0.97 -2.91
H 1.38 2.47 -1.13
C 0.81 1.46 1.49
N 4.12 1.02 0.06
F 3.36 0.34 2.15
H -0.72 1.43 0.14
C -3.48 -1.25 0.15
C -2.95 -1.07 -2.19
C 0.25 -1.12 -0.23
C -3.89 -1.16 -1.20
C -1.57 -1.06 -1.89
O -0.52 1.14 3.69
H -1.85 -1.30 1.52
C 3.20 0.90 0.97
N 2.00 1.43 0.64
H 3.99 1.95 -1.86
C 0.74 -0.97 -2.61
C 3.47 1.70 -0.96
H 1.48 -0.90 -3.39
C 2.18 1.96 -0.62
H 1.81 -1.34 1.19
H 0.29 -2.01 1.74
H -3.25 -1.01 -3.23
H -0.97 0.85 4.49
H 2.21 -1.03 -1.03
N -0.26 2.10 0.75
N -0.24 -0.09 3.06
C -1.15 -1.14 -0.53
H -4.22 -1.32 0.93
H -0.96 2.41 1.42
C 0.44 0.07 1.98
C 1.15 -1.05 -1.26
C 0.74 -1.18 1.20
C -2.15 -1.24 0.48
H -4.94 -1.17 -1.44

Structure: N[C@@H](/C(Cc1cccc2ccccc12)=N\O)n1ccnc1F

25
C7H6F4N4O4
F 1.41 -2.93 1.39
C 1.08 -1.67 0.96
C 0.18 -1.00 2.00
F -1.23 -2.88 2.39
C -0.27 3.71 -2.76
N 0.49 0.68 -0.73
H 0.35 -0.54 3.97
H -0.87 2.21 -3.82
C 0.22 -0.52 -1.16
O -0.12 4.88 -2.59
O -0.82 3.18 -3.85
O 0.30 -2.86 -0.98
N 0.14 2.80 -1.77
H 0.04 0.04 1.68
H 0.55 3.22 -0.96
F -1.84 -1.48 0.86
N -0.46 0.75 -2.78
C 0.04 1.44 -1.78
H 1.01 -1.99 3.57
F -1.97 -0.94 2.95
N 0.87 -1.03 3.26
C -1.22 -1.60 2.05
O -0.35 -0.57 -2.36
H 1.99 -1.07 0.90
C 0.49 -1.81 -0.44

Structure: N[C@@H]([C@@H](F)C(=O)c1nc(NC(=O)O)no1)C(F)(F)F

25
C7H6F4N4O4
O 2.85 1.76 -0.15
F -2.37 1.00 -2.47
H -0.12 2.18 0.57
N 0.50 -0.56 1.14
N 0.16 -2.67 2.32
H -0.66 0.26 -0.79
H -2.70 -2.37 1.27
F -1.38 2.91 -2.53
F -2.33 2.26 -0.71
F 0.80 3.19 -0.90
O 2.70 -0.76 0.97
C -0.33 1.15 -1.32
C 0.47 1.99 -0.33
N 0.53 0.76 -2.41
C 1.77 1.28 0.05
O -1.77 -2.09 1.30
O -1.73 -3.84 2.72
C -1.18 -2.94 2.15
H 0.87 1.58 -2.91
H 0.65 -3.37 2.85
C 0.95 -1.74 1.68
H 0.05 0.16 -3.07
C -1.61 1.85 -1.76
C 1.61 -0.04 0.73
N 2.25 -1.92 1.61

Structure: N[C@@H]([C@H](F)C(=O)c1nc(NC(=O)O)no1)C(F)(F)F

23
C7H11F3N2
C -0.11 -0.41 1.30
C 0.01 0.51 0.09
N 1.09 -0.29 2.12
H 0.15 -1.71 -1.61
H 1.87 -1.44 -2.16
H 1.92 -0.40 1.57
H 1.09 -1.00 2.84
C 1.14 0.14 -0.84
H 1.33 0.82 -2.99
H -0.71 1.84 -2.33
H 0.21 1.53 0.45
C 0.96 -1.02 -1.77
H -0.32 -1.43 0.95
H -1.64 -0.49 -0.89
N -0.70 0.83 -2.22
F -1.29 -0.83 3.29
H -1.20 1.01 2.54
F -2.46 -0.19 1.56
C 0.68 0.40 -2.23
H -1.98 1.20 -0.58
C -1.27 -0.02 2.19
F 2.41 0.45 -0.42
C -1.20 0.50 -0.87

Structure: N[C@@H](C(F)F)[C@@H]1CN[C@@H]2C[C@@]21F

18
C4H5F4N5
H -2.51 1.52 1.66
C -0.93 1.24 0.25
H -0.35 -1.36 0.33
N 0.53 -1.57 -1.53
C 0.40 -0.88 -0.29
F -1.19 0.17 2.32
N -0.01 0.52 -0.41
H 1.97 -2.00 0.70
N -0.94 2.47 -0.19
N 0.57 1.35 -1.30
C -1.87 0.72 1.29
C 1.73 -0.97 0.45
F -2.64 -0.26 0.76
N 0.02 2.50 -1.16
F 2.72 -0.45 -0.31
H 1.19 -1.10 -2.14
H -0.35 -1.66 -2.01
F 1.66 -0.24 1.59

Structure: N[C@@H](C(F)F)n1nnnc1C(F)F